Bond dissociation enthalpy by substituent, calculated (gas phase, 298.15 K, ±0.02 eV)

substituent      molecule                     product                              bond dissociation enthalpy (eV)
methoxycarbonyl  COC(=O)C(N)C(=O)NCC(N)=O     COC(=O)[C](N)C(=O)NCC(N)=O + [H]     3.084
carbamoyl        NC(=O)CNC(=O)C(N)C(N)=O      N[C](C(N)=O)C(=O)NCC(N)=O + [H]      3.411
methylsulfonyl   CS(=O)(=O)C(N)C(=O)NCC(N)=O  CS(=O)(=O)[C](N)C(=O)NCC(N)=O + [H]  3.541
methyl           CC(N)C(=O)NCC(N)=O           C[C](N)C(=O)NCC(N)=O + [H]           3.572
dimethylamino    CN(C)C(N)C(=O)NCC(N)=O       CN(C)[C](N)C(=O)NCC(N)=O + [H]       3.590
acetamido        CC(=O)NC(N)C(=O)NCC(N)=O     CC(=O)N[C](N)C(=O)NCC(N)=O + [H]     3.649
2-oxopropyl      CC(=O)CC(N)C(=O)NCC(N)=O     CC(=O)C[C](N)C(=O)NCC(N)=O + [H]     3.677
trifluoromethyl  NC(=O)CNC(=O)C(N)C(F)(F)F    N[C](C(=O)NCC(N)=O)C(F)(F)F + [H]    3.679
benzyl           NC(=O)CNC(=O)C(N)Cc1ccccc1   N[C](Cc1ccccc1)C(=O)NCC(N)=O + [H]   3.711
isopropyl        CC(C)C(N)C(=O)NCC(N)=O       CC(C)[C](N)C(=O)NCC(N)=O + [H]       3.714
tert-butyl       CC(C)(C)C(N)C(=O)NCC(N)=O    CC(C)(C)[C](N)C(=O)NCC(N)=O + [H]    3.726
H                NCC(=O)NCC(N)=O              N[CH]C(=O)NCC(N)=O + [H]             3.775